Electron affinities of radicals, calculated (gas phase, 298.15 K, ±2 kJ/mol):

radical: anion; electron affinity (kJ/mol)
CC#C[C](C=O)C=CNC(C)=O: CC#C[C-](C=O)C=CNC(C)=O; 235
CC#CC(C=O)C=C[N]C(C)=O: CC#CC(C=O)C=C[N-]C(C)=O; 265
[CH2]C(=O)NC=CC(C#CC)C=O: [CH2-]C(=O)NC=CC(C#CC)C=O; 196
CC#C[C](C=O)C=Cc1ccco1: CC#C[C-](C=O)C=Cc1ccco1; 204